Calculated conformers (isolated molecules, atoms numbered as in the SMILES, hydrogens last, from a machine-learned potential, ±0.004 eV)

**C#CC/C=C/C(=O)CC(C)=O**

conformer,shape,relative energy (eV)
1,C2-C3-C4-C5 -3°; C4-C5-C6-O7 170°; C5-C6-C8-C9 83°; C6-C8-C9-C10 77°,0.000
2,C2-C3-C4-C5 -1°; C4-C5-C6-O7 172°; C5-C6-C8-C9 82°; C6-C8-C9-C10 77°,0.000
3,C2-C3-C4-C5 -125°; C4-C5-C6-O7 171°; C5-C6-C8-C9 84°; C6-C8-C9-C10 79°,0.034
4,C2-C3-C4-C5 1°; C4-C5-C6-O7 -5°; C5-C6-C8-C9 80°; C6-C8-C9-C10 83°,0.044
5,C2-C3-C4-C5 122°; C4-C5-C6-O7 175°; C5-C6-C8-C9 74°; C6-C8-C9-C10 62°,0.060

**C#CC/C=C\C(=O)CC(C)=O**

conformer,shape,relative energy (eV)
1,C2-C3-C4-C5 159°; C4-C5-C6-O7 14°; C5-C6-C8-C9 -78°; C6-C8-C9-C10 -84°,0.000
2,C2-C3-C4-C5 -173°; C4-C5-C6-O7 -7°; C5-C6-C8-C9 79°; C6-C8-C9-C10 83°,0.001
3,C2-C3-C4-C5 174°; C4-C5-C6-O7 6°; C5-C6-C8-C9 -77°; C6-C8-C9-C10 -83°,0.001
4,C2-C3-C4-C5 151°; C4-C5-C6-O7 18°; C5-C6-C8-C9 -76°; C6-C8-C9-C10 -87°,0.002

**C#CC/C=C/C(=O)CC=C**

conformer,shape,relative energy (eV)
1,C2-C3-C4-C5 0°; C4-C5-C6-O7 2°; C5-C6-C8-C9 175°; C6-C8-C9-C10 -129°,0.000
2,C2-C3-C4-C5 1°; C4-C5-C6-O7 -2°; C5-C6-C8-C9 73°; C6-C8-C9-C10 -114°,0.000
3,C2-C3-C4-C5 0°; C4-C5-C6-O7 -1°; C5-C6-C8-C9 -128°; C6-C8-C9-C10 126°,0.035
4,C2-C3-C4-C5 125°; C4-C5-C6-O7 179°; C5-C6-C8-C9 -177°; C6-C8-C9-C10 128°,0.040

**C#CC/C=C\C(=O)CC=C**

conformer,shape,relative energy (eV)
1,C2-C3-C4-C5 166°; C4-C5-C6-O7 11°; C5-C6-C8-C9 -77°; C6-C8-C9-C10 116°,0.000
2,C2-C3-C4-C5 -176°; C4-C5-C6-O7 -3°; C5-C6-C8-C9 -175°; C6-C8-C9-C10 128°,0.001
3,C2-C3-C4-C5 151°; C4-C5-C6-O7 16°; C5-C6-C8-C9 173°; C6-C8-C9-C10 -128°,0.005
4,C2-C3-C4-C5 149°; C4-C5-C6-O7 17°; C5-C6-C8-C9 174°; C6-C8-C9-C10 -127°,0.006

**C#CC/C=C/C(=O)CCC(=O)O**

conformer,shape,relative energy (eV)
1,C2-C3-C4-C5 0°; C4-C5-C6-O7 0°; C5-C6-C8-C9 -175°; C6-C8-C9-C10 68°; C8-C9-C10-O11 19°,0.000
2,C2-C3-C4-C5 -2°; C4-C5-C6-O7 179°; C5-C6-C8-C9 176°; C6-C8-C9-C10 -68°; C8-C9-C10-O11 -20°,0.016
3,C2-C3-C4-C5 0°; C4-C5-C6-O7 0°; C5-C6-C8-C9 -179°; C6-C8-C9-C10 -179°; C8-C9-C10-O11 1°,0.027
4,C2-C3-C4-C5 -1°; C4-C5-C6-O7 -1°; C5-C6-C8-C9 170°; C6-C8-C9-C10 79°; C8-C9-C10-O11 112°; hydrogen bond O12-H···O7 1.80 Å,0.066

**C#CC/C=C\C(=O)CCC(=O)O**

conformer,shape,relative energy (eV)
1,C2-C3-C4-C5 -160°; C4-C5-C6-O7 -11°; C5-C6-C8-C9 176°; C6-C8-C9-C10 -68°; C8-C9-C10-O11 -18°,0.000
2,C2-C3-C4-C5 177°; C4-C5-C6-O7 3°; C5-C6-C8-C9 -180°; C6-C8-C9-C10 -179°; C8-C9-C10-O11 0°,0.029
3,C2-C3-C4-C5 -168°; C4-C5-C6-O7 -8°; C5-C6-C8-C9 -179°; C6-C8-C9-C10 179°; C8-C9-C10-O11 3°,0.031
4,C2-C3-C4-C5 -173°; C4-C5-C6-O7 -5°; C5-C6-C8-C9 178°; C6-C8-C9-C10 -61°; C8-C9-C10-O11 155°,0.062
5,C2-C3-C4-C5 -176°; C4-C5-C6-O7 -2°; C5-C6-C8-C9 179°; C6-C8-C9-C10 177°; C8-C9-C10-O11 119°,0.082